Conformers, calculated (isolated molecules, atoms numbered as in the SMILES, hydrogens last, ±0.4 kJ/mol)

**COC(=O)c1ccc(N(C)C[C@H](C)S(N)(=O)=O)c(C)c1**

conformer	shape	relative energy (kJ/mol)
1	C1-O2-C3-O4 0°; O2-C3-C5-C6 -180°; C7-C8-N9-C10 107°; C8-N9-C11-C12 -65°; N9-C11-C12-C13 -65°	0.00
2	C1-O2-C3-O4 0°; O2-C3-C5-C6 2°; C7-C8-N9-C10 -21°; C8-N9-C11-C12 162°; N9-C11-C12-C13 -54°	1.20
3	C1-O2-C3-O4 0°; O2-C3-C5-C6 179°; C7-C8-N9-C10 -16°; C8-N9-C11-C12 -43°; N9-C11-C12-C13 -63°	1.27
4	C1-O2-C3-O4 0°; O2-C3-C5-C6 -180°; C7-C8-N9-C10 -22°; C8-N9-C11-C12 162°; N9-C11-C12-C13 -56°	1.63
5	C1-O2-C3-O4 0°; O2-C3-C5-C6 0°; C7-C8-N9-C10 -109°; C8-N9-C11-C12 160°; N9-C11-C12-C13 -57°	3.47

**CCC[C@H](O)[C@H](O)C(=O)OC**

conformer	shape	relative energy (kJ/mol)
1	C1-C2-C3-C4 -61°; C2-C3-C4-O5 -57°; C3-C4-O5-H20 178°; C3-C4-C6-O7 -55°; C4-C6-O7-H22 -165°; hydrogen bond O5-H···O9 2.03 Å	0.00
2	C1-C2-C3-C4 178°; C2-C3-C4-O5 -60°; C3-C4-O5-H20 -75°; C3-C4-C6-O7 68°; C4-C6-O7-H22 -102°; hydrogen bond O5-H···O7 2.26 Å	0.92
3	C1-C2-C3-C4 -171°; C2-C3-C4-O5 61°; C3-C4-O5-H20 -79°; C3-C4-C6-O7 -174°; C4-C6-O7-H22 -42°; hydrogen bond O5-H···O9 2.04 Å; hydrogen bond O7-H···O5 2.27 Å	2.53
4	C1-C2-C3-C4 177°; C2-C3-C4-O5 -150°; C3-C4-O5-H20 -174°; C3-C4-C6-O7 -47°; C4-C6-O7-H22 -124°; hydrogen bond O7-H···O9 2.02 Å	3.24
5	C1-C2-C3-C4 173°; C2-C3-C4-O5 179°; C3-C4-O5-H20 61°; C3-C4-C6-O7 -175°; C4-C6-O7-H22 -59°	4.95

**CC(=O)OC1CCC(=O)CC1**

conformer	shape	relative energy (kJ/mol)
1	C1-C2-O4-C5 -180°; C2-O4-C5-C6 81°	0.00
2	C1-C2-O4-C5 179°; C2-O4-C5-C6 -81°	1.22
3	C1-C2-O4-C5 180°; C2-O4-C5-C6 -64°	13.46
4	C1-C2-O4-C5 -180°; C2-O4-C5-C6 -162°	13.64
5	C1-C2-O4-C5 179°; C2-O4-C5-C6 59°	20.69

**CC(C)(C)c1ccc(NC(=O)[C@H]2CCCC[C@H]2O)cc1**

conformer	shape	relative energy (kJ/mol)
1	C1-C2-C5-C6 -180°; C7-C8-N9-C10 180°; C8-N9-C10-O11 3°; N9-C10-C12-C13 87°; C16-C17-O18-H43 172°; C10 on C12 equatorial; O18 on C17 axial; hydrogen bond O18-H···O11 1.92 Å	0.00
2	C1-C2-C5-C6 -1°; C7-C8-N9-C10 -4°; C8-N9-C10-O11 1°; N9-C10-C12-C13 -166°; C16-C17-O18-H43 -48°; C10 on C12 axial; O18 on C17 equatorial; hydrogen bond N9-H···O18 1.89 Å	5.28
3	C1-C2-C5-C6 -118°; C7-C8-N9-C10 -177°; C8-N9-C10-O11 0°; N9-C10-C12-C13 -92°; C16-C17-O18-H43 -59°; C10 on C12 equatorial; O18 on C17 axial; hydrogen bond N9-H···O18 1.91 Å	6.68
4	C1-C2-C5-C6 60°; C7-C8-N9-C10 169°; C8-N9-C10-O11 2°; N9-C10-C12-C13 36°; C16-C17-O18-H43 72°; C10 on C12 axial; O18 on C17 equatorial; hydrogen bond O18-H···O11 1.92 Å	7.93
5	C1-C2-C5-C6 -119°; C7-C8-N9-C10 71°; C8-N9-C10-O11 178°; N9-C10-C12-C13 81°; C16-C17-O18-H43 174°; C10 on C12 equatorial; O18 on C17 axial; hydrogen bond O18-H···O11 1.92 Å	8.47

**C/C=C(/C1CC1)N(C)C**

conformer	shape	relative energy (kJ/mol)
1	C2-C3-C4-C5 -92°; C2-C3-N7-C8 -76°	0.00
2	C2-C3-C4-C5 -102°; C2-C3-N7-C8 76°	2.13
3	C2-C3-C4-C5 -122°; C2-C3-N7-C8 -135°	9.81

**Sc1cnc(Cc2ccccc2)nc1**

conformer	shape	relative energy (kJ/mol)
1	H15-S1-C2-C3 89°; N4-C5-C6-C7 -89°; C5-C6-C7-C8 -88°	0.00
2	H15-S1-C2-C3 -177°; N4-C5-C6-C7 89°; C5-C6-C7-C8 -88°	0.09
3	H15-S1-C2-C3 -67°; N4-C5-C6-C7 -90°; C5-C6-C7-C8 -90°	0.34
4	H15-S1-C2-C3 157°; N4-C5-C6-C7 88°; C5-C6-C7-C8 -96°	0.36
5	H15-S1-C2-C3 127°; N4-C5-C6-C7 -92°; C5-C6-C7-C8 -102°	0.49